Relaxed molecules: computed positions (Å); atoms in the order of the SMILES, hydrogens last

20
C7H10O3
C 0.138 2.422 -0.945
C 0.837 1.293 -0.846
C 0.713 0.345 0.308
C -0.033 -0.946 -0.092
C -1.458 -0.657 -0.449
C -2.545 -1.535 -0.022
O -2.298 -0.298 0.654
C 2.077 -0.064 0.807
O 3.046 -0.247 0.117
O 2.087 -0.263 2.140
H 0.243 3.070 -1.803
H -0.554 2.724 -0.171
H 1.530 1.002 -1.626
H 0.164 0.809 1.127
H -0.012 -1.646 0.744
H 0.477 -1.409 -0.939
H -1.617 -0.044 -1.328
H -2.309 -2.421 0.555
H -3.464 -1.567 -0.592
H 2.977 -0.568 2.362

Bonds of each atom but hydrogen, with their lengths:
C1: C2 1.332, H11 1.080, H12 1.081
C2: C1 1.332, C3 1.499, H13 1.083
C3: C2 1.499, C4 1.544, C8 1.509, H14 1.090
C4: C3 1.544, C5 1.497, H15 1.091, H16 1.092
C5: C4 1.497, C6 1.461, O7 1.432, H17 1.083
C6: C5 1.461, O7 1.431, H18 1.083, H19 1.082
O7: C5 1.432, C6 1.431
C8: C3 1.509, O9 1.204, O10 1.348
O9: C8 1.204
O10: C8 1.348, H20 0.967

Double bonds: C1=C2, C8=O9

SMILES: C=C[C@@H](C[C@H]1CO1)C(=O)O


27
C11H12FNO2
N -2.897 3.670 -0.464
C -2.167 2.501 -0.641
C -2.152 1.518 0.355
C -1.459 0.337 0.170
C -0.777 0.090 -1.023
C -0.079 -1.180 -1.273
O -0.333 -1.745 -2.484
C 0.789 -1.839 -0.476
C 1.375 -1.353 0.774
O 1.070 -0.318 1.345
C 2.458 -2.246 1.347
C 2.985 -1.718 2.657
F 3.976 -2.578 3.122
C -0.811 1.065 -2.024
C -1.487 2.259 -1.835
H -2.605 4.443 -1.037
H -3.039 3.942 0.494
H -2.685 1.690 1.281
H -1.444 -0.405 0.954
H -1.078 -1.283 -2.880
H 1.156 -2.786 -0.850
H 2.060 -3.255 1.477
H 3.270 -2.327 0.620
H 3.424 -0.730 2.541
H 2.204 -1.669 3.411
H -0.271 0.903 -2.948
H -1.486 3.010 -2.614

Bonds of each atom but hydrogen, with their lengths:
N1: C2 1.390, H16 1.006, H17 1.006
C2: N1 1.390, C3 1.399, C15 1.395
C3: C2 1.399, C4 1.382, H18 1.082
C4: C3 1.382, C5 1.396, H19 1.080
C5: C4 1.396, C6 1.471, C14 1.398
C6: C5 1.471, O7 1.360, C8 1.350
O7: C6 1.360, H20 0.962
C8: C6 1.350, C9 1.464, H21 1.082
C9: C8 1.464, O10 1.221, C11 1.516
O10: C9 1.221
C11: C9 1.516, C12 1.508, H22 1.092, H23 1.093
C12: C11 1.508, F13 1.392, H24 1.087, H25 1.087
F13: C12 1.392
C14: C5 1.398, C15 1.385, H26 1.082
C15: C2 1.395, C14 1.385, H27 1.082

Double bonds: C6=C8, C9=O10
Aromatic bonds: C2:C3, C2:C15, C3:C4, C4:C5, C5:C14, C14:C15

SMILES: Nc1ccc(/C(O)=C\C(=O)CCF)cc1


25
C10H9BN2O3
N -5.595 0.095 -1.942
C -4.479 0.000 -1.649
C -3.096 -0.117 -1.287
C -2.671 -1.185 -0.497
C -1.331 -1.295 -0.149
C -0.409 -0.347 -0.586
C 1.034 -0.409 -0.185
N 1.505 -1.683 0.377
C 1.982 -1.123 1.532
O 2.673 -1.540 2.429
C 1.416 0.248 1.179
B 2.494 1.401 1.249
O 3.509 1.340 2.145
O 2.390 2.451 0.393
C -0.842 0.717 -1.378
C -2.178 0.839 -1.727
H -3.387 -1.921 -0.162
H -0.997 -2.120 0.463
H 1.666 -0.051 -0.999
H 1.815 -2.520 -0.091
H 0.539 0.497 1.779
H 3.509 0.510 2.637
H 3.094 3.092 0.524
H -0.129 1.457 -1.715
H -2.515 1.662 -2.339

Bonds of each atom but hydrogen, with their lengths:
N1: C2 1.158
C2: N1 1.158, C3 1.434
C3: C2 1.434, C4 1.395, C16 1.397
C4: C3 1.395, C5 1.389, H17 1.080
C5: C4 1.389, C6 1.393, H18 1.080
C6: C5 1.393, C7 1.499, C15 1.395
C7: C6 1.499, N8 1.470, C11 1.561, H19 1.091
N8: C7 1.470, C9 1.369, H20 1.008
C9: N8 1.369, O10 1.207, C11 1.525
O10: C9 1.207
C11: C7 1.561, C9 1.525, B12 1.580, H21 1.091
B12: C11 1.580, O13 1.355, O14 1.359
O13: B12 1.355, H22 0.965
O14: B12 1.359, H23 0.961
C15: C6 1.395, C16 1.386, H24 1.081
C16: C3 1.397, C15 1.386, H25 1.080

Double bond: C9=O10
Triple bond: N1#C2
Aromatic bonds: C3:C4, C3:C16, C4:C5, C5:C6, C6:C15, C15:C16

SMILES: N#Cc1ccc([C@@H]2NC(=O)[C@H]2B(O)O)cc1


22
C7H13NO
C -2.451 1.764 1.419
C -2.052 0.667 0.779
C -0.979 0.599 -0.275
N -0.378 1.883 -0.637
C 0.116 -0.384 0.149
C 1.074 -0.742 -0.978
O 1.827 0.377 -1.421
C 2.076 -1.799 -0.619
C 2.057 -2.582 0.458
H -3.226 1.718 2.171
H -2.022 2.736 1.214
H -2.518 -0.282 1.023
H -1.438 0.201 -1.187
H 0.013 2.321 0.190
H -1.081 2.513 -0.999
H -0.369 -1.295 0.505
H 0.679 0.036 0.987
H 0.471 -1.125 -1.817
H 1.208 1.123 -1.449
H 2.880 -1.897 -1.339
H 2.830 -3.321 0.615
H 1.286 -2.513 1.212

Bonds of each atom but hydrogen, with their lengths:
C1: C2 1.331, H10 1.081, H11 1.082
C2: C1 1.331, C3 1.506, H12 1.085
C3: C2 1.506, N4 1.463, C5 1.531, H13 1.096
N4: C3 1.463, H14 1.014, H15 1.011
C5: C3 1.531, C6 1.522, H16 1.092, H17 1.093
C6: C5 1.522, O7 1.420, C8 1.500, H18 1.102
O7: C6 1.420, H19 0.970
C8: C6 1.500, C9 1.332, H20 1.084
C9: C8 1.332, H21 1.081, H22 1.081

Double bonds: C1=C2, C8=C9

SMILES: C=C[C@@H](N)C[C@@H](O)C=C


15
C3H8F2SSi
F -1.643 1.501 -0.620
C -1.048 2.093 0.450
F -2.019 2.792 1.099
C -0.472 1.056 1.379
S 0.940 0.184 0.681
C 0.139 -1.046 -0.364
Si 1.438 -2.058 -1.268
H -0.308 2.797 0.077
H -1.254 0.355 1.669
H -0.112 1.565 2.272
H -0.502 -0.559 -1.097
H -0.473 -1.707 0.252
H 2.325 -2.730 -0.302
H 2.240 -1.177 -2.137
H 0.749 -3.069 -2.092

Bonds of each atom but hydrogen, with their lengths:
F1: C2 1.360
C2: F1 1.360, F3 1.361, C4 1.507, H8 1.087
F3: C2 1.361
C4: C2 1.507, S5 1.800, H9 1.090, H10 1.089
S5: C4 1.800, C6 1.802
C6: S5 1.802, Si7 1.878, H11 1.089, H12 1.091
Si7: C6 1.878, H13 1.474, H14 1.475, H15 1.475

SMILES: FC(F)CSC[SiH3]


19
C7H9NO2
C 0.475 -2.669 -1.595
C 0.413 -1.305 -0.968
O -0.059 -0.351 -1.546
C 0.952 -1.200 0.454
C 1.266 0.213 0.849
C 0.374 1.013 1.368
C -0.574 1.815 1.783
C -1.472 2.559 0.846
N -1.340 2.261 -0.468
O -2.258 3.385 1.277
H 0.056 -3.413 -0.917
H -0.065 -2.673 -2.537
H 1.516 -2.941 -1.767
H 1.824 -1.847 0.554
H 0.176 -1.617 1.101
H 2.251 0.600 0.617
H -0.758 1.995 2.834
H -0.791 1.478 -0.786
H -1.987 2.698 -1.097

Bonds of each atom but hydrogen, with their lengths:
C1: C2 1.502, H11 1.090, H12 1.086, H13 1.090
C2: C1 1.502, O3 1.211, C4 1.524
O3: C2 1.211
C4: C2 1.524, C5 1.500, H14 1.090, H15 1.093
C5: C4 1.500, C6 1.306, H16 1.083
C6: C5 1.306, C7 1.309
C7: C6 1.309, C8 1.496, H17 1.082
C8: C7 1.496, N9 1.354, O10 1.219
N9: C8 1.354, H18 1.008, H19 1.003
O10: C8 1.219

Double bonds: C2=O3, C5=C6, C6=C7, C8=O10

SMILES: CC(=O)CC=C=CC(N)=O